Conformers, computed (isolated molecules, atoms numbered as in the SMILES, hydrogens last, machine-learned potential, ±0.1 kcal/mol)

Nc1cccc(CCOC#C[C@@H]2SC[C@@H]3SCN[C@]34CCC[C@H]24)c1

conformer: shape, ΔE (kcal/mol)
- 1: H25-N1-C2-C3 -37°; C5-C6-C7-C8 111°; C6-C7-C8-O9 -65°; C7-C8-O9-C10 116°; C11 on C12 axial; S16 on C15 equatorial; N18 on C19 equatorial; C20 on C19 axial; C22 on C23 equatorial, 0.00
- 2: H25-N1-C2-C3 -159°; C5-C6-C7-C8 -78°; C6-C7-C8-O9 -65°; C7-C8-O9-C10 114°; C11 on C12 axial; S16 on C15 equatorial; N18 on C19 equatorial; C20 on C19 axial; C22 on C23 equatorial, 1.08
- 3: H25-N1-C2-C3 -30°; C5-C6-C7-C8 -66°; C6-C7-C8-O9 -87°; C7-C8-O9-C10 62°, 1.85
- 4: H25-N1-C2-C3 -19°; C5-C6-C7-C8 161°; C6-C7-C8-O9 -66°; C7-C8-O9-C10 144°; C11 on C12 axial; S16 on C15 equatorial; N18 on C19 equatorial; C20 on C19 axial; C22 on C23 equatorial, 2.75
- 5: H25-N1-C2-C3 -156°; C5-C6-C7-C8 -95°; C6-C7-C8-O9 61°; C7-C8-O9-C10 59°, 3.10

Nc1cccc(COc2cnsn2)c1

- 1: H15-N1-C2-C3 -28°; C5-C6-C7-O8 72°; C6-C7-O8-C9 78°; C7-O8-C9-C10 -171°, 0.00
- 2: H15-N1-C2-C3 -28°; C5-C6-C7-O8 60°; C6-C7-O8-C9 75°; C7-O8-C9-C10 -173°, 0.03
- 3: H15-N1-C2-C3 -157°; C5-C6-C7-O8 110°; C6-C7-O8-C9 -78°; C7-O8-C9-C10 172°, 0.22
- 4: H15-N1-C2-C3 26°; C5-C6-C7-O8 -118°; C6-C7-O8-C9 -178°; C7-O8-C9-C10 180°, 0.37
- 5: H15-N1-C2-C3 -26°; C5-C6-C7-O8 67°; C6-C7-O8-C9 -179°; C7-O8-C9-C10 178°, 0.48

Nc1cccc(Cc2ccccc2)c1C(F)(F)F

- 1: H19-N1-C2-C3 -20°; C5-C6-C7-C8 -105°; C6-C7-C8-C9 35°; C6-C14-C15-F16 127°, 0.00
- 2: H19-N1-C2-C3 20°; C5-C6-C7-C8 21°; C6-C7-C8-C9 -103°; C6-C14-C15-F16 -169°, 0.16
- 3: H19-N1-C2-C3 -160°; C5-C6-C7-C8 22°; C6-C7-C8-C9 76°; C6-C14-C15-F16 -51°, 0.27
- 4: H19-N1-C2-C3 -157°; C5-C6-C7-C8 90°; C6-C7-C8-C9 162°; C6-C14-C15-F16 167°, 0.41
- 5: H19-N1-C2-C3 -158°; C5-C6-C7-C8 58°; C6-C7-C8-C9 -112°; C6-C14-C15-F16 59°, 0.55

Nc1cccc(F)c1O

- 1: H10-N1-C2-C3 -30°; C6-C8-O9-H15 0°, 0.00
- 2: H10-N1-C2-C3 106°; C6-C8-O9-H15 165°, 3.07

15
Nc1cccc(F)c1O conformer 1, 0.00 kcal/mol
N 0.423 -0.712 -2.147
C 0.006 -0.324 -0.878
C -1.322 -0.414 -0.463
C -1.711 0.035 0.794
C -0.785 0.590 1.669
C 0.525 0.671 1.241
F 1.481 1.190 2.046
C 0.941 0.230 -0.001
O 2.243 0.303 -0.404
H -0.117 -1.455 -2.553
H 1.414 -0.876 -2.215
H -2.053 -0.836 -1.139
H -2.745 -0.048 1.093
H -1.054 0.949 2.650
H 2.755 0.696 0.308

15
Nc1cccc(F)c1O conformer 2, 3.07 kcal/mol
N 1.434 -0.589 -1.575
C 0.422 -0.178 -0.662
C -0.862 0.199 -1.036
C -1.800 0.544 -0.070
C -1.455 0.528 1.277
C -0.178 0.141 1.636
F 0.166 0.098 2.929
C 0.768 -0.229 0.690
O 1.997 -0.641 1.083
H 2.136 0.129 -1.700
H 1.049 -0.812 -2.480
H -1.121 0.230 -2.086
H -2.796 0.838 -0.365
H -2.155 0.803 2.050
H 2.394 -1.060 0.307

Nc1cccc(NC(=O)Nc2ccccc2)c1

- 1: H18-N1-C2-C3 26°; C5-C6-N7-C8 127°; C6-N7-C8-O9 -175°; N7-C8-N10-C11 178°; C8-N10-C11-C12 171°, 0.00
- 2: H18-N1-C2-C3 -158°; C5-C6-N7-C8 176°; C6-N7-C8-O9 -3°; N7-C8-N10-C11 3°; C8-N10-C11-C12 124°, 0.08
- 3: H18-N1-C2-C3 158°; C5-C6-N7-C8 -59°; C6-N7-C8-O9 -173°; N7-C8-N10-C11 178°; C8-N10-C11-C12 -8°, 0.14
- 4: H18-N1-C2-C3 28°; C5-C6-N7-C8 176°; C6-N7-C8-O9 -3°; N7-C8-N10-C11 3°; C8-N10-C11-C12 125°, 0.14
- 5: H18-N1-C2-C3 27°; C5-C6-N7-C8 -165°; C6-N7-C8-O9 -1°; N7-C8-N10-C11 179°; C8-N10-C11-C12 18°, 0.76

Nc1cccc(NCc2ccccn2)c1Cc1ccccc1

- 1: H23-N1-C2-C3 -144°; C5-C6-N7-C8 18°; C6-N7-C8-C9 61°; N7-C8-C9-C10 -140°; C6-C15-C16-C17 103°, 0.00
- 2: H23-N1-C2-C3 -18°; C5-C6-N7-C8 12°; C6-N7-C8-C9 -80°; N7-C8-C9-C10 -16°; C6-C15-C16-C17 82°, 0.10
- 3: H23-N1-C2-C3 -16°; C5-C6-N7-C8 -14°; C6-N7-C8-C9 80°; N7-C8-C9-C10 27°; C6-C15-C16-C17 100°, 0.95
- 4: H23-N1-C2-C3 -15°; C5-C6-N7-C8 -16°; C6-N7-C8-C9 81°; N7-C8-C9-C10 25°; C6-C15-C16-C17 102°, 0.96
- 5: H23-N1-C2-C3 -18°; C5-C6-N7-C8 11°; C6-N7-C8-C9 178°; N7-C8-C9-C10 33°; C6-C15-C16-C17 84°, 1.37